## Computed tautomers (gas phase, 298.15 K, ±0.016 eV)

{"tautomer_a": "C#Cc1cc(F)[nH]n1", "tautomer_b": "C#Cc1cc(F)n[nH]1", "delta_h_a_to_b_ev": -0.184, "delta_g_a_to_b_ev": -0.184, "b_at_equilibrium": ">99"}